# Isomers (computed, isolated molecules, 298.15 K)

## C12H9NO (±0.6 kcal/mol)

isomer: ΔH relative to the lowest isomer listed (kcal/mol)
- C#Cc1ccc2ccc(CO)nc2c1: 0.0
- C#Cc1cc(-c2ccc(C)cc2)no1: 34.3

## C13H24FN3O2 (±0.8 kcal/mol)

- CC(=O)N[C@@H]1C[C@@H](F)[C@H](CN)[C@@]2(CN)CCOC[C@@H]12: 0.0
- C[C@@H]1[C@@H](O[C@@H]2CN[C@H]3CCN[C@]3(F)C2)OCC[C@@H]1N: 10.9
- NNC[C@@]1(OC(=O)[C@@H]2CCCCN2)CCCC[C@H]1F: 15.6
- COC(=O)[C@@H]1[C@@H](CF)[C@H]2NCN[C@H]2C[C@@]1(C)N(C)C: 19.4

## C7H12O2 (±0.19 kcal/mol)

- CCCC(=O)/C=C/OC: 0.0
- CCCC(=O)/C=C\OC: 3.3